# Bond dissociation enthalpy by substituent (computed, gas phase, 298.15 K, ±0.5 kcal/mol)

{"substituent": "cyclopropyl", "molecule": "CN(CO)C(=O)CC1CC1", "product": "[CH2]N(CO)C(=O)CC1CC1 + [H]", "bond_dissociation_enthalpy_kcal_per_mol": 92.4}
{"substituent": "tert-butyl", "molecule": "CN(CO)C(=O)CC(C)(C)C", "product": "[CH2]N(CO)C(=O)CC(C)(C)C + [H]", "bond_dissociation_enthalpy_kcal_per_mol": 92.4}
{"substituent": "methyl", "molecule": "CCC(=O)N(C)CO", "product": "[CH2]N(CO)C(=O)CC + [H]", "bond_dissociation_enthalpy_kcal_per_mol": 92.5}
{"substituent": "H", "molecule": "CC(=O)N(C)CO", "product": "[CH2]N(CO)C(C)=O + [H]", "bond_dissociation_enthalpy_kcal_per_mol": 92.6}
{"substituent": "isopropyl", "molecule": "CC(C)CC(=O)N(C)CO", "product": "[CH2]N(CO)C(=O)CC(C)C + [H]", "bond_dissociation_enthalpy_kcal_per_mol": 92.6}
{"substituent": "ethyl", "molecule": "CCCC(=O)N(C)CO", "product": "[CH2]N(CO)C(=O)CCC + [H]", "bond_dissociation_enthalpy_kcal_per_mol": 92.6}
{"substituent": "vinyl", "molecule": "C=CCC(=O)N(C)CO", "product": "[CH2]N(CO)C(=O)CC=C + [H]", "bond_dissociation_enthalpy_kcal_per_mol": 92.7}
{"substituent": "chloromethyl", "molecule": "CN(CO)C(=O)CCCl", "product": "[CH2]N(CO)C(=O)CCCl + [H]", "bond_dissociation_enthalpy_kcal_per_mol": 92.9}
{"substituent": "aminomethyl", "molecule": "CN(CO)C(=O)CCN", "product": "[CH2]N(CO)C(=O)CCN + [H]", "bond_dissociation_enthalpy_kcal_per_mol": 92.9}
{"substituent": "hydroxymethyl", "molecule": "CN(CO)C(=O)CCO", "product": "[CH2]N(CO)C(=O)CCO + [H]", "bond_dissociation_enthalpy_kcal_per_mol": 93.0}
{"substituent": "bromo", "molecule": "CN(CO)C(=O)CBr", "product": "[CH2]N(CO)C(=O)CBr + [H]", "bond_dissociation_enthalpy_kcal_per_mol": 93.1}
{"substituent": "propynyl", "molecule": "CC#CCC(=O)N(C)CO", "product": "[CH2]N(CO)C(=O)CC#CC + [H]", "bond_dissociation_enthalpy_kcal_per_mol": 93.2}
{"substituent": "chloro", "molecule": "CN(CO)C(=O)CCl", "product": "[CH2]N(CO)C(=O)CCl + [H]", "bond_dissociation_enthalpy_kcal_per_mol": 93.2}
{"substituent": "4-(trifluoromethyl)phenyl", "molecule": "CN(CO)C(=O)Cc1ccc(C(F)(F)F)cc1", "product": "[CH2]N(CO)C(=O)Cc1ccc(C(F)(F)F)cc1 + [H]", "bond_dissociation_enthalpy_kcal_per_mol": 93.3}
{"substituent": "ethynyl", "molecule": "C#CCC(=O)N(C)CO", "product": "C#CCC(=O)N([CH2])CO + [H]", "bond_dissociation_enthalpy_kcal_per_mol": 93.3}
{"substituent": "formyl", "molecule": "CN(CO)C(=O)CC=O", "product": "[CH2]N(CO)C(=O)CC=O + [H]", "bond_dissociation_enthalpy_kcal_per_mol": 93.3}
{"substituent": "phenyl", "molecule": "CN(CO)C(=O)Cc1ccccc1", "product": "[CH2]N(CO)C(=O)Cc1ccccc1 + [H]", "bond_dissociation_enthalpy_kcal_per_mol": 93.5}
{"substituent": "trifluoromethyl", "molecule": "CN(CO)C(=O)CC(F)(F)F", "product": "[CH2]N(CO)C(=O)CC(F)(F)F + [H]", "bond_dissociation_enthalpy_kcal_per_mol": 93.5}
{"substituent": "amino", "molecule": "CN(CO)C(=O)CN", "product": "[CH2]N(CO)C(=O)CN + [H]", "bond_dissociation_enthalpy_kcal_per_mol": 93.5}
{"substituent": "2-thienyl", "molecule": "CN(CO)C(=O)Cc1cccs1", "product": "[CH2]N(CO)C(=O)Cc1cccs1 + [H]", "bond_dissociation_enthalpy_kcal_per_mol": 93.7}
{"substituent": "mercapto", "molecule": "CN(CO)C(=O)CS", "product": "[CH2]N(CO)C(=O)CS + [H]", "bond_dissociation_enthalpy_kcal_per_mol": 93.8}
{"substituent": "benzyl", "molecule": "CN(CO)C(=O)CCc1ccccc1", "product": "[CH2]N(CO)C(=O)CCc1ccccc1 + [H]", "bond_dissociation_enthalpy_kcal_per_mol": 93.8}
{"substituent": "difluoromethyl", "molecule": "CN(CO)C(=O)CC(F)F", "product": "[CH2]N(CO)C(=O)CC(F)F + [H]", "bond_dissociation_enthalpy_kcal_per_mol": 93.8}
{"substituent": "dimethylamino", "molecule": "CN(C)CC(=O)N(C)CO", "product": "[CH2]N(CO)C(=O)CN(C)C + [H]", "bond_dissociation_enthalpy_kcal_per_mol": 93.9}
{"substituent": "methoxy", "molecule": "COCC(=O)N(C)CO", "product": "[CH2]N(CO)C(=O)COC + [H]", "bond_dissociation_enthalpy_kcal_per_mol": 94.1}
{"substituent": "acetamido", "molecule": "CC(=O)NCC(=O)N(C)CO", "product": "[CH2]N(CO)C(=O)CNC(C)=O + [H]", "bond_dissociation_enthalpy_kcal_per_mol": 94.3}
{"substituent": "nitro", "molecule": "CN(CO)C(=O)C[N+](=O)[O-]", "product": "[CH2]N(CO)C(=O)C[N+](=O)[O-] + [H]", "bond_dissociation_enthalpy_kcal_per_mol": 94.4}
{"substituent": "methylthio", "molecule": "CSCC(=O)N(C)CO", "product": "[CH2]N(CO)C(=O)CSC + [H]", "bond_dissociation_enthalpy_kcal_per_mol": 94.5}
{"substituent": "carbamoyl", "molecule": "CN(CO)C(=O)CC(N)=O", "product": "[CH2]N(CO)C(=O)CC(N)=O + [H]", "bond_dissociation_enthalpy_kcal_per_mol": 94.5}
{"substituent": "fluoro", "molecule": "CN(CO)C(=O)CF", "product": "[CH2]N(CO)C(=O)CF + [H]", "bond_dissociation_enthalpy_kcal_per_mol": 94.7}
{"substituent": "cyano", "molecule": "CN(CO)C(=O)CC#N", "product": "[CH2]N(CO)C(=O)CC#N + [H]", "bond_dissociation_enthalpy_kcal_per_mol": 95.0}
{"substituent": "methoxycarbonyl", "molecule": "COC(=O)CC(=O)N(C)CO", "product": "[CH2]N(CO)C(=O)CC(=O)OC + [H]", "bond_dissociation_enthalpy_kcal_per_mol": 95.0}
{"substituent": "carboxy", "molecule": "CN(CO)C(=O)CC(=O)O", "product": "[CH2]N(CO)C(=O)CC(=O)O + [H]", "bond_dissociation_enthalpy_kcal_per_mol": 95.0}
{"substituent": "acetoxy", "molecule": "CC(=O)OCC(=O)N(C)CO", "product": "[CH2]N(CO)C(=O)COC(C)=O + [H]", "bond_dissociation_enthalpy_kcal_per_mol": 95.0}
{"substituent": "acetyl", "molecule": "CC(=O)CC(=O)N(C)CO", "product": "[CH2]N(CO)C(=O)CC(C)=O + [H]", "bond_dissociation_enthalpy_kcal_per_mol": 95.6}
{"substituent": "hydroxy", "molecule": "CN(CO)C(=O)CO", "product": "[CH2]N(CO)C(=O)CO + [H]", "bond_dissociation_enthalpy_kcal_per_mol": 96.1}
{"substituent": "methylsulfonyl", "molecule": "CN(CO)C(=O)CS(C)(=O)=O", "product": "[CH2]N(CO)C(=O)CS(C)(=O)=O + [H]", "bond_dissociation_enthalpy_kcal_per_mol": 97.1}

{"substituent": "silyl", "molecule": "CC(=O)NCN(C=O)C[SiH3]", "product": "CC(=O)N[CH]N(C=O)C[SiH3] + [H]", "bond_dissociation_enthalpy_kcal_per_mol": 91.0}
{"substituent": "H", "molecule": "CC(=O)NCN(C)C=O", "product": "CC(=O)N[CH]N(C)C=O + [H]", "bond_dissociation_enthalpy_kcal_per_mol": 91.1}
{"substituent": "tert-butyl", "molecule": "CC(=O)NCN(C=O)CC(C)(C)C", "product": "CC(=O)N[CH]N(C=O)CC(C)(C)C + [H]", "bond_dissociation_enthalpy_kcal_per_mol": 91.4}
{"substituent": "aminomethyl", "molecule": "CC(=O)NCN(C=O)CCN", "product": "CC(=O)N[CH]N(C=O)CCN + [H]", "bond_dissociation_enthalpy_kcal_per_mol": 94.4}
{"substituent": "cyanomethyl", "molecule": "CC(=O)NCN(C=O)CCC#N", "product": "CC(=O)N[CH]N(C=O)CCC#N + [H]", "bond_dissociation_enthalpy_kcal_per_mol": 94.5}
{"substituent": "acetyl", "molecule": "CC(=O)CN(C=O)CNC(C)=O", "product": "CC(=O)CN([CH]NC(C)=O)C=O + [H]", "bond_dissociation_enthalpy_kcal_per_mol": 95.7}